Reaction enthalpies from bond strengths, computed (gas phase, 298.15 K, bond dissociation enthalpies in kJ/mol, from a machine-learned potential, ±2 kJ/mol):

CCC(CC=O)S(C)=O + chlorine (ClCl) -> CCC(CC=O)S(=O)CCl + hydrogen chloride (Cl): ΔH -100.1 kJ/mol
  broken: C-H in CCC(CC=O)S(C)=O 419.0, Cl-Cl in chlorine (ClCl) 242.0
  formed: C-Cl in CCC(CC=O)S(=O)CCl 330.0, H-Cl in hydrogen chloride (Cl) 431.1

CCC([SiH3])CC=O + water (O) -> methanol (CO) + CC([SiH3])CC=O: ΔH 60.1 kJ/mol
  broken: C-C in CCC([SiH3])CC=O 364.0, O-H in water (O) 496.4
  formed: C-O in methanol (CO) 384.1, C-H in CC([SiH3])CC=O 416.2